**Enthalpies of isomers of C6H13O2P (calculated, isolated molecules, 298.15 K, from a machine-learned potential, ±0.8 kJ/mol)**

| isomer | relative enthalpy (kJ/mol) |
| --- | --- |
| COC/C(O)=C/P(C)C | 0 |
| COC/C(O)=C\P(C)C | 4 |